# Geometry, calculated (isolated molecules, Å, at the energy minimum)

## Cc1ccc([C@@H]2C(=O)OC[C@@H]2[Si](C)(C)C)cc1, C14H20O2Si

Rotational constants (GHz): 0.526, 0.366, 0.265

37
Cc1ccc([C@@H]2C(=O)OC[C@@H]2[Si](C)(C)C)cc1 C14H20O2Si
C 1.4366 0.0613 -1.4247
C 0.7889 -2.8300 -0.6365
H 1.2739 1.2691 -3.2532
H -1.5666 -0.6921 0.0977
H 1.0575 -2.0216 -3.7929
Si 0.1698 -1.3368 -1.5703
H 0.7770 -2.6641 0.4405
C 0.0819 -1.7367 -3.3960
H -2.8421 -0.0390 4.1004
H 0.0287 1.6267 -2.0410
C -2.5956 0.9483 3.7141
H 0.1551 -3.6937 -0.8449
C 2.3882 2.0127 -0.4338
O 1.9050 2.3742 -1.6493
H -3.4842 1.3627 3.2413
H -0.1091 2.5799 0.1293
C 1.8478 0.6372 -0.0542
C 0.5783 -0.1836 1.9520
H 1.8076 -3.0887 -0.9300
C 1.0700 1.3327 -2.1878
H 2.3519 -0.3309 -1.8851
H -0.5908 -0.8906 3.6020
C -0.2140 1.8000 0.8735
C -0.4953 -0.1339 2.8335
C -1.5339 -0.8555 -0.9795
H -2.3454 1.5846 4.5639
C -1.2851 1.8478 1.7567
H -2.0038 2.6533 1.6775
H -1.8905 0.0532 -1.4670
C -1.4495 0.8780 2.7453
H 2.6564 0.0669 0.3984
H -2.2360 -1.6554 -1.2245
C 0.7244 0.7702 0.9473
H -0.6043 -2.5661 -3.5748
O 3.1140 2.7186 0.2013
H 1.3119 -0.9743 2.0456
H -0.2787 -0.8845 -3.9749

## Cc1ccc([C@@H]2COC(=O)[C@@H]2Cl)cc1, C11H11ClO2

Rotational constants (GHz): 1.584, 0.329, 0.305

25
Cc1ccc([C@@H]2COC(=O)[C@@H]2Cl)cc1 C11H11ClO2
C 3.9080 0.5844 1.1947
H 4.1689 1.6388 1.1247
C 2.0506 -0.8538 0.2837
H -0.5524 1.9027 0.9329
H -2.0718 -2.4843 -0.2756
Cl -1.4966 1.1979 -2.3636
H 4.5739 0.0223 0.5428
H -1.4090 -1.7099 -1.7385
C -1.7024 -0.3235 -0.0845
O -4.7081 0.4333 -1.7291
C -0.2455 -0.0967 0.2056
H -2.2507 -0.3724 0.8633
H 1.8071 2.2944 1.4686
C 0.1714 1.1184 0.7500
C 2.4693 0.3563 0.8283
C -2.4233 0.7342 -0.9104
C 1.5065 1.3414 1.0528
C 0.7119 -1.0797 -0.0238
C -3.6614 -0.0209 -1.3828
H -2.6897 1.6454 -0.3885
H 0.4274 -2.0334 -0.4474
H 4.0985 0.2640 2.2197
H 2.7778 -1.6322 0.0924
C -2.0601 -1.5788 -0.8745
O -3.4003 -1.3483 -1.3407

## N#C[C@@H]1C(=O)OC[C@@H]1CC(=O)O, C7H7NO4

Rotational constants (GHz): 1.720, 0.614, 0.562

19
N#C[C@@H]1C(=O)OC[C@@H]1CC(=O)O C7H7NO4
O 0.8058 -1.4226 -1.9557
O 0.7331 1.2987 2.2243
H -1.5633 0.1407 -0.7636
C -0.7526 -1.3355 1.2013
C -0.1496 -0.7023 -2.0874
H 1.4176 0.7032 -0.3633
O 1.5585 -0.5442 3.1990
C 1.0143 -0.0229 2.2781
C 0.0457 1.6202 1.0063
C -0.5594 0.3771 -1.1227
H 0.3745 2.6061 0.6922
H 1.2604 -1.4303 0.6489
O -0.9898 -0.7748 -3.1312
N -1.8061 -1.7932 1.3343
H -1.0275 1.6375 1.2048
C 0.4171 0.5128 0.0260
H -0.6397 1.3143 -1.6757
H -0.6780 -1.4968 -3.6919
C 0.5390 -0.6880 0.9761

## N#C[C@@H]1C(=O)OC[C@H]1O, C5H5NO3

Rotational constants (GHz): 2.006, 1.840, 1.009

14
N#C[C@@H]1C(=O)OC[C@H]1O C5H5NO3
C 0.0354 1.5680 0.4606
C -0.3691 0.5161 -0.5764
C 0.2327 -0.7672 0.0025
C 0.1131 -0.4840 1.4921
H 0.8717 -0.9764 2.0903
O -0.4681 -1.9419 -0.2995
H -0.8797 -0.7660 1.8425
H -0.2189 -2.2398 -1.1768
O 0.1126 2.7458 0.3197
C 0.0502 0.8267 -1.9325
N 0.4037 0.9960 -3.0197
H 1.2835 -0.8383 -0.2872
O 0.2911 0.9330 1.6276
H -1.4583 0.4282 -0.5433

## N#C[C@@H]1C(=O)OC[C@@H]1c1ccc(C(F)(F)F)cc1, C12H8F3NO2

Rotational constants (GHz): 0.902, 0.217, 0.209

26
N#C[C@@H]1C(=O)OC[C@@H]1c1ccc(C(F)(F)F)cc1 C12H8F3NO2
H -2.4468 -2.9140 0.3504
H 1.1780 1.8110 -2.5862
O -1.5254 -2.0531 1.9799
C 2.1442 0.9508 -0.8754
C -0.1376 0.5243 -1.4811
H 0.7063 -1.1530 1.3420
C 0.7985 -0.5142 0.4742
C -0.2873 -0.3168 -0.3805
H -0.6692 -2.8727 0.3111
C -1.6334 -0.9464 -0.1177
C -2.3109 1.2706 0.9203
O -2.0613 -0.3627 3.3530
F 4.2704 0.7667 -1.8566
C -2.4524 -0.1769 0.9393
N -2.1998 2.4190 0.8584
F 4.1233 1.9034 -0.0375
C 1.0719 1.1567 -1.7339
H -3.5125 -0.4221 0.8296
F 3.3449 2.7082 -1.8793
C -1.5638 -2.3133 0.5664
C 2.0105 0.1163 0.2279
C -2.0026 -0.8183 2.2562
H 2.8450 -0.0331 0.8971
H -2.1850 -1.0136 -1.0533
H -0.9762 0.6937 -2.1434
C 3.4713 1.5898 -1.1608